Distorted molecules, calculated positions (Å) and forces (eV/Å, ±0.009). Atoms in the order of the SMILES, hydrogens last

# CS(=O)(=O)/C=C/OCCF

Energy above the relaxed shape: 5.00 eV

atom x y z Fx Fy Fz
C1 -2.26 -2.09 -1.07 1.25 -1.65 -1.78
S2 -2.31 -0.87 0.38 -2.96 2.76 -7.90
O3 -3.22 0.28 -0.19 2.56 -3.63 2.63
O4 -2.68 -1.77 1.43 0.71 1.04 1.21
C5 -0.69 -0.18 0.17 -0.81 -3.18 3.42
C6 -0.38 1.06 -0.23 -6.80 -6.88 0.72
O7 0.65 1.58 -0.06 10.75 5.96 1.22
C8 1.95 0.95 0.65 -7.52 -6.76 -3.27
C9 3.07 1.70 0.53 2.40 3.53 0.01
F10 3.50 1.66 -0.83 0.24 0.23 2.23
H11 -3.32 -2.38 -1.35 1.11 0.60 0.51
H12 -1.68 -1.75 -2.15 -1.60 -0.48 3.37
H13 -1.73 -3.13 -0.73 -1.03 2.56 -0.54
H14 -0.16 -0.83 0.86 1.09 0.39 -0.24
H15 -1.21 1.40 -0.74 -1.47 2.53 -1.49
H16 1.96 -0.13 0.08 0.51 2.55 0.88
H17 1.60 0.61 1.58 -0.25 0.53 1.51
H18 3.70 1.18 1.36 0.19 1.43 -1.92
H19 2.71 2.78 0.82 1.62 -1.53 -0.57

Bond to hydrogen, length, relaxed length, force on H away from its neighbour:
C1–H11 1.13 1.09 -1.32
C1–H12 1.27 1.09 -3.72
C1–H13 1.22 1.09 -2.79
C5–H14 1.09 1.09 0.15
C6–H15 1.03 1.08 2.75
C8–H16 1.22 1.09 -2.66
C8–H17 1.05 1.10 1.25
C9–H18 1.16 1.09 -1.90
C9–H19 1.17 1.09 -2.04

# C[C@@H](O)/C=C/C(=O)Cl

Energy above the relaxed shape: 2.00 eV

atom x y z Fx Fy Fz
C1 -1.32 -1.58 0.37 1.14 1.75 2.21
C2 0.18 -0.90 0.67 -4.61 -1.26 -3.28
O3 0.98 -1.56 -0.22 1.27 14.27 -3.82
C4 0.01 0.51 0.28 2.25 3.03 0.06
C5 0.83 1.14 -0.64 -1.32 -1.33 0.39
C6 0.81 2.59 -1.02 -2.83 -3.76 4.23
O7 1.45 3.04 -1.84 2.11 2.79 -3.08
Cl8 -0.38 3.48 0.13 0.60 0.47 -0.82
H9 -2.00 -1.06 1.06 -0.25 -0.21 -0.34
H10 -1.63 -1.49 -0.64 0.15 0.41 -0.59
H11 -1.33 -2.61 0.64 0.24 -0.81 0.27
H12 0.42 -1.06 1.66 0.53 -0.06 1.99
H13 1.02 -2.34 -0.06 0.79 -14.67 3.07
H14 -0.55 1.20 0.95 0.11 -1.09 -0.69
H15 1.47 0.52 -1.29 -0.20 0.45 0.41

Bond to hydrogen, length, relaxed length, force on H away from its neighbour:
C1–H9 1.10 1.09 -0.16
C1–H10 1.06 1.08 0.55
C1–H11 1.06 1.10 0.85
C2–H12 1.03 1.10 2.04
O3–H13 0.80 0.96 15.01
C4–H14 1.11 1.09 -1.15
C5–H15 1.10 1.08 -0.61

# C=C(CCO)CO/C=C/c1cccs1

Energy above the relaxed shape: 2.55 eV

atom x y z Fx Fy Fz
C1 2.71 -2.16 -0.01 -2.25 -1.88 -2.35
C2 1.55 -1.88 -0.78 3.29 -0.13 3.23
C3 1.14 -2.79 -1.89 -2.96 4.70 -0.59
C4 0.00 -3.66 -1.46 -0.60 -1.54 1.71
O5 0.47 -4.60 -0.42 -2.10 -1.15 -3.33
C6 0.71 -0.65 -0.41 5.04 -0.62 -2.47
O7 1.29 -0.07 0.76 -2.29 1.43 -1.40
C8 0.56 1.09 1.05 7.37 -2.84 6.16
C9 -0.45 1.60 0.54 -6.37 1.02 -5.89
C10 -1.17 2.75 0.96 -0.24 2.52 2.20
C11 -2.23 3.41 0.39 -1.13 0.39 -0.41
C12 -2.78 4.57 1.06 4.70 -1.77 3.02
C13 -1.92 4.76 2.26 -4.74 1.86 -3.21
S14 -0.76 3.67 2.48 1.54 -2.51 -0.95
H15 2.98 -1.66 0.89 0.02 0.59 0.16
H16 3.26 -3.14 -0.21 -0.71 1.61 0.03
H17 1.95 -3.23 -2.31 2.39 -2.10 -0.87
H18 0.81 -2.07 -2.76 0.06 -1.33 1.28
H19 -0.31 -4.32 -2.27 -0.28 0.19 0.04
H20 -0.89 -3.11 -1.00 1.26 -0.42 -1.00
H21 0.91 -4.11 0.20 1.68 1.93 2.39
H22 -0.25 -0.94 -0.30 -3.22 -0.55 0.65
H23 0.82 0.00 -1.34 -0.41 -0.21 1.43
H24 1.03 1.47 2.05 -1.02 -0.31 -2.01
H25 -0.95 1.17 -0.45 1.27 0.76 2.15
H26 -2.66 3.06 -0.53 0.06 -0.12 -0.10
H27 -3.57 5.20 0.79 -0.69 0.43 -0.35
H28 -2.14 5.58 2.92 0.33 0.06 0.46

Bond to hydrogen, length, relaxed length, force on H away from its neighbour:
C1–H15 1.06 1.08 0.42
C1–H16 1.14 1.09 -1.73
C3–H17 1.01 1.10 3.18
C3–H18 1.18 1.09 -1.78
C4–H19 1.09 1.08 -0.07
C4–H20 1.14 1.09 -1.59
O5–H21 0.90 0.97 3.50
C6–H22 1.01 1.09 3.29
C6–H23 1.14 1.10 -1.33
C8–H24 1.17 1.08 -2.23
C9–H25 1.19 1.08 -2.60
C11–H26 1.07 1.08 0.10
C12–H27 1.05 1.07 0.87
C13–H28 1.08 1.08 0.26

# CC(=O)C[C@@H](O)Cl

Energy above the relaxed shape: 4.50 eV

atom x y z Fx Fy Fz
C1 -1.57 0.68 1.06 -2.57 6.06 -5.48
C2 -0.91 0.03 -0.14 9.47 2.03 22.17
O3 -1.24 -0.02 -1.13 -7.85 -1.41 -21.20
C4 0.55 -0.38 0.34 -3.43 -5.93 -3.34
C5 1.66 -0.27 -0.56 -1.71 -3.10 -5.39
O6 1.27 -1.06 -1.91 -3.95 2.19 1.08
Cl7 1.88 1.30 -1.07 0.84 2.61 -0.25
H8 -1.68 0.23 1.92 -0.30 -2.90 4.37
H9 -1.05 1.68 1.24 -0.04 -1.49 -0.19
H10 -2.62 1.14 0.70 1.82 -1.46 0.81
H11 0.35 -1.53 0.59 0.65 1.95 -0.66
H12 0.82 -0.06 1.20 1.21 2.91 6.01
H13 2.54 -0.83 -0.46 1.33 -0.15 1.19
H14 0.21 -0.73 -2.11 4.53 -1.32 0.88

Bond to hydrogen, length, relaxed length, force on H away from its neighbour:
C1–H8 0.98 1.09 5.22
C1–H9 1.14 1.10 -1.35
C1–H10 1.20 1.08 -2.39
C4–H11 1.19 1.10 -2.13
C4–H12 0.96 1.09 6.72
C5–H13 1.05 1.09 1.31
O6–H14 1.13 0.97 -4.80

# C[C@@](O)(C#N)CC(=O)O

Energy above the relaxed shape: 0.18 eV

atom x y z Fx Fy Fz
C1 -1.03 -0.62 1.71 0.07 1.64 0.78
C2 -0.70 -0.06 0.35 0.30 0.56 -0.66
O3 -1.55 -0.68 -0.56 -0.34 -0.44 -0.09
C4 -0.94 1.40 0.35 0.03 1.40 -0.05
N5 -1.04 2.56 0.32 0.01 -1.08 0.07
C6 0.79 -0.28 -0.02 0.53 -0.37 1.53
C7 1.19 0.15 -1.39 -1.85 0.35 -0.10
O8 0.39 0.27 -2.30 0.56 -0.13 0.10
O9 2.48 0.40 -1.50 0.92 0.33 -1.71
H10 -0.41 -0.11 2.48 -0.26 -0.62 -0.52
H11 -0.83 -1.67 1.65 -0.08 -0.84 0.36
H12 -2.08 -0.38 1.97 0.50 -0.49 -0.33
H13 -1.29 -0.42 -1.46 0.17 0.14 -0.03
H14 1.46 0.19 0.75 -0.62 -0.37 -0.71
H15 0.96 -1.36 0.04 0.04 0.13 0.02
H16 2.60 0.62 -2.46 0.01 -0.23 1.35

Bond to hydrogen, length, relaxed length, force on H away from its neighbour:
C1–H10 1.11 1.10 -0.79
C1–H11 1.07 1.09 0.79
C1–H12 1.11 1.08 -0.66
O3–H13 0.97 0.96 0.11
C6–H14 1.12 1.09 -1.01
C6–H15 1.09 1.10 -0.12
O9–H16 0.99 0.96 -1.36

# C#CCCC(=O)/C=C/C=O

Energy above the relaxed shape: 3.70 eV

atom x y z Fx Fy Fz
C1 -1.38 -2.07 -3.75 -0.64 -1.34 2.04
C2 -1.34 -1.93 -2.48 1.29 -0.71 -3.92
C3 -1.02 -1.71 -1.01 -6.27 12.12 -7.99
C4 -0.26 -0.38 -0.84 3.59 -2.26 0.38
C5 -0.03 0.02 0.59 -6.36 -9.23 2.54
O6 -0.62 -0.73 1.53 1.91 2.53 -3.41
C7 0.77 0.97 1.02 3.77 7.52 1.99
C8 0.92 1.49 2.29 -1.71 -2.81 -1.51
C9 1.62 2.70 2.52 0.13 -1.61 3.70
O10 1.86 3.00 3.68 -0.08 0.88 0.13
H11 -1.61 -2.58 -4.79 0.63 1.75 2.88
H12 -2.09 -1.52 -0.73 0.57 0.21 0.64
H13 -0.85 -2.45 -0.58 3.87 -10.50 6.27
H14 0.82 -0.60 -1.27 -1.80 0.76 0.64
H15 -0.62 0.46 -1.36 -0.82 0.75 -1.07
H16 1.12 1.67 0.24 0.37 -0.42 0.16
H17 0.51 0.95 3.17 0.24 0.40 -0.57
H18 2.11 3.14 1.76 1.31 1.97 -2.93

Bond to hydrogen, length, relaxed length, force on H away from its neighbour:
C1–H11 1.18 1.06 -3.41
C3–H12 1.12 1.09 -0.35
C3–H13 0.87 1.09 12.75
C4–H14 1.18 1.09 -2.02
C4–H15 1.05 1.09 1.41
C7–H16 1.10 1.09 -0.26
C8–H17 1.11 1.08 -0.73
C9–H18 1.01 1.10 3.71